Conformers of C[C@]12CCC[C@]13CNCC[C@@H]3[C@H](CC(=O)C1CCCCC1)CC2 (computed, isolated molecules, atoms numbered as in the SMILES, hydrogens last, ±0.4 kJ/mol):

conformer,shape,relative energy (kJ/mol)
1,C11-C12-C13-C14 63°; C12-C13-C14-O15 15°; C13-C14-C16-C17 -151°; C1 on C2 axial; C3 on C2 equatorial; C5 on C6 axial; C7 on C6 equatorial; C10 on C11 axial; C13 on C12 equatorial; C5 on C6 equatorial; C2 on C6 axial; C12 on C11 equatorial; C14 on C16 equatorial,0.00
2,C11-C12-C13-C14 158°; C12-C13-C14-O15 2°; C13-C14-C16-C17 -148°; C1 on C2 axial; C3 on C2 equatorial; C5 on C6 axial; C7 on C6 equatorial; C10 on C11 axial; C13 on C12 equatorial; C5 on C6 equatorial; C2 on C6 axial; C12 on C11 equatorial; C14 on C16 equatorial,2.27
3,C11-C12-C13-C14 168°; C12-C13-C14-O15 -63°; C13-C14-C16-C17 -164°; C1 on C2 axial; C3 on C2 equatorial; C5 on C6 axial; C7 on C6 equatorial; C10 on C11 axial; C13 on C12 equatorial; C5 on C6 equatorial; C2 on C6 axial; C12 on C11 equatorial; C14 on C16 equatorial,2.81
4,C11-C12-C13-C14 163°; C12-C13-C14-O15 -22°; C13-C14-C16-C17 45°; C1 on C2 axial; C3 on C2 equatorial; C5 on C6 axial; C7 on C6 equatorial; C10 on C11 axial; C13 on C12 equatorial; C5 on C6 equatorial; C2 on C6 axial; C12 on C11 equatorial; C14 on C16 equatorial,3.70
5,C11-C12-C13-C14 166°; C12-C13-C14-O15 -59°; C13-C14-C16-C17 -10°; C1 on C2 axial; C3 on C2 equatorial; C5 on C6 axial; C7 on C6 equatorial; C10 on C11 axial; C13 on C12 equatorial; C5 on C6 equatorial; C2 on C6 axial; C12 on C11 equatorial; C14 on C16 equatorial,12.92